**Vibrations, calculated (gas phase, harmonic)**

C[Si](C)(C)N(O)c1ccns1, C6H12N2OSSi

Harmonic vibrations (cm^-1): 35, 37, 112, 139, 142, 154, 176, 186, 198, 224, 231, 234, 281, 323, 370, 454, 477, 536, 618, 635, 684, 696, 700, 706, 757, 772, 775, 794, 804, 856, 873, 875, 889, 920, 993, 1066, 1252, 1271, 1291, 1291, 1297, 1337, 1356, 1454, 1460, 1465, 1466, 1470, 1476, 1482, 1554, 3031, 3032, 3034, 3111, 3113, 3116, 3124, 3128, 3130, 3194, 3247, 3787
Zero-point energy: 464.7 kJ/mol
Entropy at 298.15 K (vibrations below 60 cm^-1 counted as 60): 484.5 J/(mol K)
Rotational constants (GHz): 1.588, 0.558, 0.486

NC(=O)[C@@H]1C[C@@H](C=O)CCC1=O, C8H11NO3

Harmonic vibrations (cm^-1): 42, 58, 74, 106, 164, 198, 216, 287, 307, 320, 392, 412, 432, 478, 514, 570, 648, 673, 698, 743, 767, 798, 819, 898, 947, 958, 999, 1054, 1073, 1099, 1108, 1156, 1164, 1208, 1250, 1270, 1282, 1303, 1330, 1339, 1361, 1364, 1394, 1410, 1427, 1467, 1481, 1505, 1630, 1756, 1768, 1777, 2923, 3013, 3017, 3038, 3052, 3071, 3101, 3109, 3118, 3591, 3732
Zero-point energy: 492.0 kJ/mol
Entropy at 298.15 K (vibrations below 60 cm^-1 counted as 60): 447.1 J/(mol K)
Rotational constants (GHz): 1.560, 0.681, 0.535

Cc1ccncc1CSc1nn[nH]n1, C8H9N5S

Harmonic vibrations (cm^-1): 23, 36, 71, 115, 130, 151, 196, 262, 288, 316, 372, 394, 444, 498, 514, 549, 589, 630, 711, 724, 748, 758, 769, 842, 861, 895, 956, 996, 1010, 1017, 1054, 1060, 1086, 1149, 1160, 1174, 1210, 1221, 1244, 1266, 1273, 1279, 1308, 1346, 1412, 1415, 1443, 1468, 1494, 1498, 1500, 1532, 1612, 1644, 3037, 3075, 3102, 3133, 3140, 3170, 3176, 3191, 3660
Zero-point energy: 457.0 kJ/mol
Entropy at 298.15 K (vibrations below 60 cm^-1 counted as 60): 463.3 J/(mol K)
Rotational constants (GHz): 1.057, 0.450, 0.363

C=C[C@@H](C)OC[C@H]1C[C@@]1(CO[C@@H](CCO)c1ccncn1)OC, C17H26N2O4

Harmonic vibrations (cm^-1): 14, 20, 23, 45, 51, 56, 60, 75, 96, 107, 118, 123, 139, 160, 190, 206, 213, 227, 250, 251, 281, 306, 311, 325, 338, 357, 365, 384, 398, 421, 451, 470, 530, 538, 562, 578, 594, 598, 645, 692, 704, 753, 778, 797, 823, 852, 861, 886, 897, 916, 929, 931, 944, 984, 988, 1002, 1009, 1015, 1021, 1022, 1025, 1042, 1064, 1079, 1086, 1093, 1102, 1111, 1123, 1126, 1147, 1150, 1167, 1184, 1188, 1203, 1208, 1210, 1216, 1224, 1254, 1255, 1274, 1291, 1306, 1309, 1324, 1340, 1345, 1353, 1359, 1371, 1391, 1404, 1410, 1414, 1420, 1428, 1440, 1455, 1462, 1475, 1481, 1493, 1498, 1505, 1509, 1510, 1513, 1516, 1518, 1523, 1602, 1635, 1692, 2982, 3006, 3007, 3009, 3023, 3030, 3040, 3049, 3068, 3075, 3083, 3086, 3096, 3122, 3133, 3135, 3138, 3142, 3150, 3155, 3178, 3185, 3227, 3233, 3234, 3722
Zero-point energy: 1099.4 kJ/mol
Entropy at 298.15 K (vibrations below 60 cm^-1 counted as 60): 690.7 J/(mol K)
Rotational constants (GHz): 0.295, 0.210, 0.166